A relaxed molecule: calculated positions (Å); atoms in the order of the SMILES, hydrogens last

32
C14H18
C -0.81 -4.23 -1.85
C -0.89 -3.23 -0.70
C 0.04 -3.64 0.44
C -0.55 -1.84 -1.18
C -1.60 -1.00 -1.83
C -1.10 -0.64 -0.44
C -0.27 0.55 -0.26
C -0.33 1.35 0.81
C 0.48 2.55 1.05
C 0.09 3.45 2.04
C 0.81 4.61 2.28
C 1.96 4.89 1.55
C 2.37 3.99 0.57
C 1.65 2.83 0.32
H -1.49 -3.94 -2.66
H 0.20 -4.27 -2.25
H -1.08 -5.23 -1.52
H -1.91 -3.20 -0.33
H -0.23 -4.62 0.83
H 1.07 -3.68 0.10
H -0.01 -2.92 1.26
H 0.46 -1.72 -1.57
H -2.60 -1.41 -1.90
H -1.32 -0.34 -2.64
H -1.78 -0.87 0.37
H 0.42 0.78 -1.07
H -1.05 1.12 1.59
H -0.81 3.24 2.61
H 0.48 5.30 3.05
H 2.53 5.79 1.74
H 3.27 4.19 0.00
H 2.00 2.13 -0.42

Bonds of each atom but hydrogen, with their lengths:
C1: C2 1.53, H15 1.10, H16 1.09, H17 1.09
C2: C1 1.53, C3 1.53, C4 1.51, H18 1.09
C3: C2 1.53, H19 1.09, H20 1.09, H21 1.09
C4: C2 1.51, C5 1.49, C6 1.51, H22 1.09
C5: C4 1.49, C6 1.52, H23 1.08, H24 1.08
C6: C4 1.51, C5 1.52, C7 1.46, H25 1.08
C7: C6 1.46, C8 1.34, H26 1.09
C8: C7 1.34, C9 1.47, H27 1.09
C9: C8 1.47, C10 1.39, C14 1.41
C10: C9 1.39, C11 1.39, H28 1.09
C11: C10 1.39, C12 1.39, H29 1.09
C12: C11 1.39, C13 1.39, H30 1.08
C13: C12 1.39, C14 1.39, H31 1.08
C14: C9 1.41, C13 1.39, H32 1.08

Double bond: C7=C8
Aromatic bonds: C9:C10, C9:C14, C10:C11, C11:C12, C12:C13, C13:C14

C7=C8 E: C6 and C9 on opposite sides

SMILES: CC(C)[C@H]1C[C@@H]1/C=C/c1ccccc1